## Reaction enthalpies from bond strengths, computed (gas phase, 298.15 K, bond dissociation enthalpies in kcal/mol, from a machine-learned potential, ±0.6 kcal/mol)

CN(C)c1cc(C=O)nc(C(=O)O)c1 + methane (C) -> Cc1cc(N(C)C)cc(C(=O)O)n1 + formaldehyde (C=O)
Broken: C-C in CN(C)c1cc(C=O)nc(C(=O)O)c1 95.2, C-H in methane (C) 104.7
Formed: C-C in Cc1cc(N(C)C)cc(C(=O)O)n1 101.7, C-H in formaldehyde (C=O) 88.1
ΔH = 199.9 - 189.8 = 10.1 kcal/mol